**Geometry and vibrations (calculated, isolated molecules, Å, at the energy minimum)**

**NC(=O)c1cocc1Cl, C5H4ClNO2**

Frequencies (harmonic, cm-1): 51, 179, 180, 220, 260, 279, 386, 475, 558, 562, 613, 635, 674, 753, 784, 857, 885, 1061, 1081, 1104, 1198, 1234, 1252, 1378, 1412, 1559, 1617, 1637, 1751, 3298, 3302, 3599, 3740
Zero-point energy: 231 kJ/mol
Entropy at 298.15 K (vibrations below 60 cm^-1 counted as 60): 375.4 J/(mol K)
Rotational constants (GHz): 1.797, 1.394, 0.785

13
NC(=O)c1cocc1Cl C5H4ClNO2
N -0.6305 1.0840 1.8887
H -0.5367 1.5089 2.7925
H 2.3747 -0.8301 -0.3511
C -0.3450 -0.8792 -1.9963
O 0.9727 -1.1717 -1.8433
C 0.3149 -0.0855 0.0004
O 1.5554 0.5128 1.9052
Cl -2.4056 0.3330 -0.6988
H -1.5122 1.1018 1.4121
C 1.3508 -0.6880 -0.6413
H -0.8181 -1.1937 -2.9065
C -0.7956 -0.2188 -0.9038
C 0.4753 0.5265 1.3422

**NCc1cocc1C(=O)O, C6H7NO3**

Frequencies (harmonic, cm-1): 84, 120, 194, 200, 245, 297, 358, 416, 474, 521, 610, 622, 720, 757, 763, 799, 859, 880, 897, 1000, 1016, 1045, 1086, 1130, 1181, 1189, 1242, 1270, 1307, 1342, 1416, 1432, 1474, 1517, 1584, 1641, 1655, 1803, 3031, 3081, 3239, 3279, 3296, 3504, 3592
Zero-point energy: 348 kJ/mol
Entropy at 298.15 K (vibrations below 60 cm^-1 counted as 60): 380.9 J/(mol K)
Rotational constants (GHz): 1.636, 1.462, 0.805

17
NCc1cocc1C(=O)O C6H7NO3
C -0.1310 0.2072 2.0627
H -0.1690 -2.0350 -0.5390
H 0.2860 -1.2924 -2.0692
N 1.6977 -1.1392 -0.4556
O 0.8612 -0.6820 2.1116
C 0.3269 -1.1719 -0.9844
C -0.5860 0.6396 0.7156
C -1.0409 0.9128 -1.4492
H 2.2217 -0.3897 -0.8889
O -1.6242 1.9400 -0.7751
C -0.3916 0.0782 -0.6020
H 1.2535 -0.8440 1.2181
H -1.1848 0.9028 -2.5142
C -1.3404 1.7545 0.5320
O -0.6355 0.6459 3.0651
H 2.1818 -2.0045 -0.6539
H -1.7253 2.4778 1.2264

**NCc1cocc1C(F)(F)F, C6H6F3NO**

Frequencies (harmonic, cm-1): 33, 93, 133, 147, 164, 245, 309, 343, 386, 442, 461, 564, 585, 619, 675, 723, 752, 802, 840, 880, 897, 915, 1066, 1082, 1106, 1144, 1169, 1182, 1222, 1262, 1266, 1363, 1383, 1399, 1444, 1499, 1596, 1656, 1672, 3061, 3107, 3281, 3295, 3508, 3593
Zero-point energy: 319 kJ/mol
Entropy at 298.15 K (vibrations below 60 cm^-1 counted as 60): 410.4 J/(mol K)
Rotational constants (GHz): 1.394, 1.069, 0.708

17
NCc1cocc1C(F)(F)F C6H6F3NO
H 0.9404 -2.3800 -0.1814
F -0.5033 1.4164 -1.8396
H -0.2702 -1.6987 -1.2427
H -1.1936 2.0743 2.0105
H 1.1575 -1.2597 2.3274
C -0.6945 1.2097 1.6153
C -1.3460 1.1754 -0.8201
C 0.5956 -1.4490 -0.6303
N 1.6459 -0.9551 -1.5184
O 0.0299 0.4721 2.4824
C 0.5529 -0.5670 1.7709
C -0.6394 0.6649 0.3763
H 1.3290 -0.1254 -2.0018
H 2.4522 -0.6794 -0.9731
F -2.2489 0.2986 -1.2805
F -1.9915 2.3158 -0.5630
C 0.1839 -0.5127 0.4680

**NCc1cocc1C=O, C6H7NO2**

Frequencies (harmonic, cm-1): 106, 120, 168, 183, 281, 303, 360, 411, 494, 614, 642, 713, 762, 797, 834, 881, 899, 923, 1015, 1074, 1114, 1156, 1197, 1219, 1258, 1309, 1376, 1397, 1417, 1447, 1491, 1580, 1631, 1665, 1740, 2946, 3054, 3103, 3273, 3283, 3499, 3587
Zero-point energy: 331 kJ/mol
Entropy at 298.15 K (vibrations below 60 cm^-1 counted as 60): 371.3 J/(mol K)
Rotational constants (GHz): 2.362, 1.588, 1.006

16
NCc1cocc1C=O C6H7NO2
O -2.3222 0.7691 -0.4296
C -1.6082 1.1786 0.4636
H 2.7520 -0.5501 0.2268
C 1.8180 -0.0673 0.4485
C 0.6152 -0.0597 -0.1708
H 1.1247 -1.2750 -1.8263
C 0.5713 1.2282 1.6711
C -0.2147 0.7998 0.6428
H -1.6703 -1.3548 -0.9973
C 0.2319 -0.8010 -1.4172
H -0.5615 -2.4399 -0.4947
H -0.1226 -0.0911 -2.1634
O 1.8090 0.7143 1.5755
H 0.3833 1.8762 2.5087
H -2.0019 1.8858 1.2132
N -0.8040 -1.8134 -1.2509

**NCc1cocc1O, C5H7NO2**

Frequencies (harmonic, cm-1): 108, 196, 237, 302, 350, 424, 463, 599, 638, 680, 706, 727, 737, 790, 887, 898, 1005, 1044, 1062, 1178, 1189, 1211, 1243, 1287, 1336, 1368, 1424, 1484, 1516, 1605, 1655, 1703, 3021, 3068, 3275, 3303, 3500, 3590, 3595
Zero-point energy: 319 kJ/mol
Entropy at 298.15 K (vibrations below 60 cm^-1 counted as 60): 345.8 J/(mol K)
Rotational constants (GHz): 3.676, 1.857, 1.293

15
NCc1cocc1O C5H7NO2
H 0.7778 1.6053 -1.3479
C 0.1731 1.2387 1.3226
N -0.2175 -0.1905 -2.0127
H 0.4268 2.2799 1.4039
H -1.1230 0.2618 -2.0342
C -0.5502 -0.6624 2.1344
H 0.1408 -0.1842 -2.9579
C 0.6879 0.5418 -1.1120
H -0.9273 -1.2829 2.9234
O -0.2787 0.6436 2.4505
C 0.2210 0.3591 0.2914
C -0.2594 -0.8832 0.8285
H -0.3702 -1.7829 -0.7989
H 1.6775 0.0974 -1.2296
O -0.3786 -2.0416 0.1386

**Nc1ccoc1, C4H5NO**

Frequencies (harmonic, cm-1): 188, 304, 369, 600, 630, 664, 696, 749, 784, 855, 882, 994, 1056, 1088, 1118, 1225, 1289, 1325, 1457, 1547, 1650, 1680, 3257, 3284, 3291, 3546, 3640
Zero-point energy: 228 kJ/mol
Entropy at 298.15 K (vibrations below 60 cm^-1 counted as 60): 303.0 J/(mol K)
Rotational constants (GHz): 9.178, 3.509, 2.548

11
Nc1ccoc1 C4H5NO
C -0.9250 -0.8174 0.1028
C -0.0022 0.1064 0.4764
H 1.6363 1.0276 -0.7663
H 0.5656 -0.5833 -2.6924
C 0.2949 -0.4331 -1.6640
H 0.4337 1.6444 1.6992
N 0.2215 0.6598 1.7453
H -0.5541 0.5171 2.3727
C 0.7984 0.3577 -0.6860
O -0.7484 -1.1630 -1.2106
H -1.7209 -1.3163 0.6228